## Calculated reaction enthalpies from bond strengths (isolated molecules, 298.15 K, bond dissociation enthalpies in kJ/mol, ±2 kJ/mol)

O=C(O)COC(=O)C(O)CO + Cl -> O=C(O)COC(=O)C(O)C(O)Cl + [H][H]
Broken: C-H in O=C(O)COC(=O)C(O)CO 401.6, Cl-H in Cl 431.1
Formed: C-Cl in O=C(O)COC(=O)C(O)C(O)Cl 342.4, H-H in [H][H] 435.4
ΔH = 832.7 - 777.8 = 54.9 kJ/mol

C=CC1CC(C=C)C(=O)O1 + Cl -> C=CC1CC(Cl)OC1=O + C=C
Broken: C-C in C=CC1CC(C=C)C(=O)O1 416.8, Cl-H in Cl 431.1
Formed: C-Cl in C=CC1CC(Cl)OC1=O 349.9, C-H in C=C 462.1
ΔH = 847.9 - 812.0 = 35.9 kJ/mol